Calculated conformers (isolated molecules, atoms numbered as in the SMILES, hydrogens last, ±0.004 eV)

**CN(c1ccncc1)c1cccc(CCO)c1C#CC1CC1**

conformer: shape | relative energy (eV)
- 1: C1-N2-C3-C4 175°; C1-N2-C9-C10 88°; C12-C13-C14-C15 96°; C13-C14-C15-O16 -63°; C14-C15-O16-H37 61° | 0.000
- 2: C1-N2-C3-C4 -7°; C1-N2-C9-C10 88°; C12-C13-C14-C15 98°; C13-C14-C15-O16 180°; C14-C15-O16-H37 -177° | 0.042
- 3: C1-N2-C3-C4 -1°; C1-N2-C9-C10 110°; C12-C13-C14-C15 96°; C13-C14-C15-O16 -63°; C14-C15-O16-H37 62° | 0.097
- 4: C1-N2-C3-C4 175°; C1-N2-C9-C10 113°; C12-C13-C14-C15 99°; C13-C14-C15-O16 172°; C14-C15-O16-H37 173° | 0.119
- 5: C1-N2-C3-C4 -175°; C1-N2-C9-C10 -90°; C12-C13-C14-C15 98°; C13-C14-C15-O16 179°; C14-C15-O16-H37 -66° | 0.126

**CN(c1ccncn1)[C@@H]1CC[C@@H]2OCc3[nH]ncc3[C@H]2C1**

- 1: C1-N2-C3-C4 5°; C1-N2-C9-C10 21°; N2 on C9 axial; O13 on C12 equatorial; C19 on C20 equatorial | 0.000
- 2: C1-N2-C3-C4 -179°; C1-N2-C9-C10 24°; N2 on C9 axial; O13 on C12 equatorial; C19 on C20 equatorial | 0.014
- 3: C1-N2-C3-C4 -6°; C1-N2-C9-C10 109°; N2 on C9 axial; O13 on C12 equatorial; C19 on C20 equatorial | 0.030
- 4: C1-N2-C3-C4 6°; C1-N2-C9-C10 61° | 0.078